Enthalpies of isomers, computed (isolated molecules, 298.15 K)

C6H15NSi (±0.8 kJ/mol):

isomer	relative enthalpy (kJ/mol)
NC[C@H]1CC[C@@H]([SiH3])C1	0.0
NC[C@H]1CC[C@H]([SiH3])C1	0.1

C8H10O5 (±2 kJ/mol):

isomer	relative enthalpy (kJ/mol)
CC(=O)O[C@H]1C[C@@H](C(C)=O)OC1=O	0.0
CC#CCOC(=O)OCC(=O)OC	187.7
COC(=O)C(=O)CCC(=O)[C@H]1CO1	192.6

C17H35N4P (±4 kJ/mol):

isomer	relative enthalpy (kJ/mol)
C[C@H]1CCCC[C@](N)(/C=N/[C@H]2CNCCN(C)[C@@H]2P(C)C)C1	0.0
CP(C)[C@H]1CC[C@H]2[C@@H](C[C@@H]1CCCN1CCNC1)C[C@@H]2NN	109.1

C12H14 (±2 kJ/mol):

isomer	relative enthalpy (kJ/mol)
C=CC/C=C(/C)c1ccccc1	0.0
CCC#CCc1ccc(C)cc1	45.2
CCCC#CCc1ccccc1	53.0

C5H10BrN (±0.7 kJ/mol):

isomer	relative enthalpy (kJ/mol)
CCN(C)/C=C/Br	0.0
CCN(C)/C=C\Br	11.2

C10H16OS (±0.9 kJ/mol):

isomer	relative enthalpy (kJ/mol)
C=C(C)[C@H]1C=CCC[C@@H]1[S@](C)=O	0.0
C=C(C)[C@H]1C=CCC[C@@H]1[S@@](C)=O	0.0
C=C(C)[C@H]1C=CCC[C@H]1[S@@](C)=O	4.6
C=C(C)[C@H]1C=CCC[C@H]1[S@](C)=O	7.8

C6H12ClNO (±0.8 kJ/mol):

isomer	relative enthalpy (kJ/mol)
CN[C@H]1C[C@@H](O)C[C@H]1Cl	0.0
CN[C@H]1C[C@@H](O)C[C@@H]1Cl	3.0
CN[C@H]1C[C@H](O)C[C@H]1Cl	7.8
CN[C@H]1C[C@H](O)C[C@@H]1Cl	8.6

C7H12ClFN2O3 (±3 kJ/mol):

isomer	relative enthalpy (kJ/mol)
CO[C@H]1C[C@@](O)(F)N[C@]2(Cl)[C@H](N)O[C@H]12	0.0
CCO[C@H]1CN[C@](F)([N+](=O)[O-])C[C@@H]1Cl	206.2